Calculated geometry (gas phase, Å, at the energy minimum):

25
C12H10O2S
H -0.0221 -0.0706 3.5042
C -0.2833 -0.1907 2.4627
S 0.5142 1.0465 -2.4847
C -1.0083 -0.5055 -0.1923
C 2.4836 0.6940 -0.8781
C 2.0974 1.3968 -3.0527
C -1.8629 -0.9576 0.8096
C 2.3367 1.8751 -4.4052
O 1.4710 2.0497 -5.2369
H -1.2930 -0.6506 -1.2262
C -3.4735 -1.8549 2.9031
H 1.4772 0.7526 1.7217
H 3.0579 0.4267 -0.0046
H -3.3100 -2.7623 2.3199
H 4.1004 1.3235 -2.2485
H 3.3978 2.0764 -4.6327
H -2.7931 -1.4295 0.5351
C 3.0444 1.1660 -2.0831
C 0.5520 0.2585 1.4594
H -4.1475 -1.1901 2.3609
C 1.1125 0.5694 -0.9427
O -2.2476 -1.2112 3.1977
C 0.2066 0.1047 0.1091
C -1.4979 -0.8037 2.1438
H -3.9122 -2.1132 3.8607

Structure: COc1ccc(-c2ccc(C=O)s2)cc1